Relaxed molecules: computed positions (Å); atoms in no particular order

{"atoms": ["O", "C", "H", "H", "O", "H", "C", "F", "H", "H", "C", "H", "C", "H", "C", "C", "H", "C", "O", "H", "F", "H", "F", "H"],
 "positions": [[0.97, -1.16, 1.39], [-1.52, 0.65, -0.78], [-2.89, -0.74, -1.82], [1.14, 2.32, 2.72], [0.24, 0.96, 1.54], [-3.37, 1.01, -1.94], [-2.59, 0.3, -1.77], [2.98, -1.65, 0.55], [-0.86, -1.36, -0.46], [0.82, 0.64, -1.09], [1.75, -2.08, 0.79], [-1.07, 1.58, -2.77], [-1.21, 0.64, -2.26], [2.16, 1.76, 1.37], [0.42, -0.06, 0.63], [-0.95, -0.43, 0.1], [-1.6, 1.62, -0.32], [1.44, 1.46, 2.13], [1.33, 0.26, -0.36], [-0.61, -0.18, -2.65], [1.25, -2.53, -0.36], [-1.59, -0.61, 0.96], [1.84, -3.11, 1.62], [1.89, 0.71, 2.78]]}

Bonds of each atom but hydrogen, with their lengths:
O1: C11 1.35, C15 1.45
C2: C7 1.50, C13 1.51, C16 1.51, H17 1.08
O5: C15 1.38, C18 1.43
C7: C2 1.50, H3 1.08, H6 1.07, C13 1.50
F8: C11 1.32
C11: O1 1.35, F8 1.32, F21 1.33, F23 1.33
C13: C2 1.51, C7 1.50, H12 1.08, H20 1.09
C15: O1 1.45, O5 1.38, C16 1.51, O19 1.38
C16: C2 1.51, H9 1.09, C15 1.51, H22 1.09
C18: H4 1.09, O5 1.43, H14 1.09, H24 1.09
O19: H10 0.97, C15 1.38
F21: C11 1.33
F23: C11 1.33

SMILES: CO[C@](O)(CC1CC1)OC(F)(F)F

Atoms in the order of the SMILES: C18, O5, C15, O19, C16, C2, C7, C13, O1, C11, F21, F8, F23

{"atoms": ["C", "H", "C", "H", "F", "C", "C", "F", "C", "C", "C", "H", "C", "H", "H", "H", "H", "H", "C", "C", "H", "H", "H", "N", "C", "C"],
 "positions": [[-1.23, 2.24, -1.37], [-2.76, 4.77, 0.29], [-2.04, 4.02, -2.78], [-1.03, 2.27, -3.51], [3.79, -4.61, 2.89], [0.47, -0.92, -0.03], [-1.74, 2.97, -0.29], [1.9, -5.71, 2.86], [2.61, -4.73, 2.22], [1.52, -2.8, 1.14], [-0.23, 0.34, -0.07], [0.74, -1.36, -0.98], [-1.4, 2.79, -2.64], [1.62, -3.07, 3.24], [-0.24, 0.49, -2.16], [-1.66, 2.62, 0.72], [-0.51, 0.79, 0.88], [0.53, -1.11, 2.07], [0.8, -1.55, 1.12], [1.86, -3.45, 2.26], [1.79, -3.23, 0.18], [-2.17, 4.45, -3.76], [2.83, -5.07, 1.21], [-2.52, 4.72, -1.75], [-0.54, 0.96, -1.23], [-2.36, 4.19, -0.53]]}

Bonds of each atom but hydrogen, with their lengths:
C1: C7 1.40, C13 1.39, C25 1.46
C3: C13 1.39, H22 1.08, N24 1.33
F5: C9 1.36
C6: C11 1.44, H12 1.08, C19 1.35
C7: C1 1.40, H16 1.07, C26 1.39
F8: C9 1.37
C9: F5 1.36, F8 1.37, C20 1.48, H23 1.09
C10: C19 1.44, C20 1.34, H21 1.09
C11: C6 1.44, H17 1.09, C25 1.35
C13: C1 1.39, C3 1.39, H4 1.08
C19: C6 1.35, C10 1.44, H18 1.08
C20: C9 1.48, C10 1.34, H14 1.08
N24: C3 1.33, C26 1.34
C25: C1 1.46, C11 1.35, H15 1.08
C26: H2 1.08, C7 1.39, N24 1.34

Double bonds: C6=C19, C10=C20, C11=C25
Aromatic bonds: C1:C7, C1:C13, C3:C13, C3:N24, C7:C26, N24:C26

SMILES: FC(F)/C=C/C=C/C=C/c1ccncc1

Atoms in the order of the SMILES: F8, C9, F5, C20, C10, C19, C6, C11, C25, C1, C13, C3, N24, C26, C7